**Deprotonation enthalpies of C#CC1COC(OO)C1, computed (gas phase, 298.15 K, ±0.5 kcal/mol)**

ion formed: atom; deprotonation enthalpy (kcal/mol)
- C#CC1COC(O[O-])C1: O; 361.5
- [C-]#CC1COC(OO)C1: C; 371.5